Conformers, calculated (isolated molecules, atoms numbered as in the SMILES, hydrogens last, machine-learned potential, ±0.1 kcal/mol):

NC(=O)c1nc(Cc2ccccc2)co1

conformer	shape	ΔE (kcal/mol)
1	H16-N1-C2-O3 -179°; N1-C2-C4-N5 -1°; N5-C6-C7-C8 -180°; C6-C7-C8-C9 81°	0.00
2	H16-N1-C2-O3 1°; N1-C2-C4-N5 -1°; N5-C6-C7-C8 66°; C6-C7-C8-C9 84°	0.88
3	H16-N1-C2-O3 -2°; N1-C2-C4-N5 0°; N5-C6-C7-C8 -72°; C6-C7-C8-C9 -104°	0.92
4	H16-N1-C2-O3 0°; N1-C2-C4-N5 0°; N5-C6-C7-C8 -77°; C6-C7-C8-C9 -118°	1.00
5	H16-N1-C2-O3 178°; N1-C2-C4-N5 -178°; N5-C6-C7-C8 -68°; C6-C7-C8-C9 69°	3.89

NC(=O)c1nc(N)co1

conformer	shape	ΔE (kcal/mol)
1	H10-N1-C2-O3 -2°; N1-C2-C4-N5 -1°; N5-C6-N7-H12 153°	0.00
2	H10-N1-C2-O3 -180°; N1-C2-C4-N5 -178°; N5-C6-N7-H12 -24°	2.79

NC(=O)c1nc(S)co1

conformer	shape	ΔE (kcal/mol)
1	H10-N1-C2-O3 1°; N1-C2-C4-N5 0°; N5-C6-S7-H12 -60°	0.00
2	H10-N1-C2-O3 0°; N1-C2-C4-N5 0°; N5-C6-S7-H12 -179°	0.76
3	H10-N1-C2-O3 0°; N1-C2-C4-N5 -179°; N5-C6-S7-H12 -11°	3.43
4	H10-N1-C2-O3 -178°; N1-C2-C4-N5 180°; N5-C6-S7-H12 180°	4.27

NC(=O)c1nc([N+](=O)[O-])co1

conformer	shape	ΔE (kcal/mol)
1	H12-N1-C2-O3 1°; N1-C2-C4-N5 1°; N5-C6-N7-O8 0°	0.00
2	H12-N1-C2-O3 -180°; N1-C2-C4-N5 180°; N5-C6-N7-O8 -179°	4.07